Calculated positions (Å) and forces (kcal/mol/Å, ±0.2), distorted molecules. Atoms in the order of the SMILES, hydrogens last

N#CC[C@H](C=O)COC(F)(F)F

Energy above the relaxed shape: 167.0 kcal/mol

N1: at (-2.431, 2.341, -0.857); force (38.3, -212.9, 3.2)
C2: at (-2.164, 1.083, -0.866); force (-70.6, 342.7, -4.3)
C3: at (-1.601, -0.105, -1.012); force (-58.5, -179.1, 45.7)
C4: at (-0.267, -0.428, -1.129); force (242.6, 148.0, -53.5)
C5: at (0.390, -1.882, -1.278); force (191.6, 425.4, 69.7)
O6: at (-0.293, -2.673, -1.354); force (-279.8, -400.6, -48.5)
C7: at (0.778, 0.694, -0.067); force (-179.4, -88.3, 31.6)
O8: at (0.290, -0.110, 1.200); force (40.1, 44.7, -24.1)
C9: at (1.047, 0.301, 2.207); force (-154.9, -22.7, 95.1)
F10: at (2.255, 0.196, 2.072); force (118.1, -32.1, -7.4)
F11: at (0.513, -0.546, 3.364); force (44.1, 44.2, -59.6)
F12: at (0.830, 1.558, 2.613); force (-12.1, 0.7, -3.3)
H13: at (-1.801, -0.671, -0.010); force (-15.4, 11.7, -29.7)
H14: at (-2.038, -0.732, -1.799); force (-21.6, 4.2, 4.0)
H15: at (0.329, 0.307, -1.956); force (-42.7, -51.8, 11.7)
H16: at (1.422, -1.754, -1.119); force (52.4, -17.1, -5.7)
H17: at (1.685, 0.353, -0.304); force (86.8, -4.3, -13.5)
H18: at (0.339, 1.703, 0.036); force (21.1, -12.7, -11.3)

O=[N+]([O-])[C@H]1C[C@@H]1B(O)O

Energy above the relaxed shape: 24.3 kcal/mol

O1: at (-0.427, -1.620, -2.777); force (31.4, 1.9, 21.7)
N2: at (0.293, -1.396, -1.816); force (95.0, -25.2, -10.1)
O3: at (1.729, -1.688, -1.750); force (-142.7, 29.1, -6.4)
C4: at (-0.348, -0.791, -0.645); force (14.9, -5.3, -5.4)
C5: at (0.161, -1.201, 0.689); force (2.2, 0.8, 1.7)
C6: at (0.487, 0.179, 0.160); force (1.1, -0.3, 2.1)
B7: at (-0.248, 1.409, 0.769); force (-0.4, 0.5, 0.0)
O8: at (-1.538, 1.236, 1.164); force (-0.4, 0.4, 0.2)
O9: at (0.325, 2.634, 0.936); force (-0.4, -0.3, -0.1)
H10: at (-1.393, -0.608, -0.824); force (-0.1, -0.6, -1.8)
H11: at (-0.574, -1.279, 1.474); force (-0.7, 0.0, -0.2)
H12: at (0.964, -1.922, 0.686); force (-0.1, 0.2, -0.9)
H13: at (1.497, 0.272, -0.215); force (-0.2, -0.7, -0.7)
H14: at (-1.917, 2.038, 1.531); force (0.1, -0.4, -0.2)
H15: at (1.229, 2.686, 0.629); force (0.4, -0.1, -0.1)

O=[N+]([O-])c1ccc(/C=C\OCc2ccco2)cc1

Energy above the relaxed shape: 67.9 kcal/mol

O1: at (-1.087, -1.194, -5.650); force (3.2, -0.4, 2.1)
N2: at (0.040, -1.468, -5.263); force (-19.5, 7.8, 0.6)
O3: at (0.875, -2.069, -5.925); force (1.1, 1.9, 5.7)
C4: at (0.418, -1.047, -3.912); force (136.8, -79.5, -66.7)
C5: at (-0.215, -0.434, -3.013); force (-324.0, 59.7, -148.5)
C6: at (-0.153, 0.027, -1.854); force (72.0, 43.1, 167.5)
C7: at (1.129, -0.244, -1.349); force (16.6, 7.9, 33.4)
C8: at (1.576, 0.145, -0.017); force (4.7, -2.3, -0.7)
C9: at (0.916, 0.831, 0.927); force (-0.5, 0.6, 0.3)
O10: at (-0.338, 1.315, 0.772); force (0.4, -0.6, -0.8)
C11: at (-0.866, 1.982, 1.924); force (-0.2, 0.6, 0.7)
C12: at (-1.119, 1.064, 3.058); force (-0.6, -0.3, -0.9)
C13: at (-0.518, 0.898, 4.264); force (-0.4, -0.6, 0.0)
C14: at (-1.207, -0.178, 4.910); force (0.2, 0.1, 0.6)
C15: at (-2.167, -0.577, 4.042); force (-0.6, -0.3, -0.5)
O16: at (-2.133, 0.168, 2.907); force (0.7, 0.2, 0.5)
C17: at (2.036, -0.931, -2.171); force (3.3, -1.3, 0.4)
C18: at (1.692, -1.335, -3.450); force (28.7, -16.9, -14.9)
H19: at (-1.492, -0.171, -3.530); force (78.6, -17.6, 28.6)
H20: at (-0.867, 0.549, -1.240); force (-5.2, -2.2, -10.1)
H21: at (2.578, -0.155, 0.258); force (0.4, 0.3, 1.0)
H22: at (1.384, 1.032, 1.884); force (-0.2, -0.1, -0.3)
H23: at (-0.179, 2.767, 2.246); force (-0.1, -0.2, -0.2)
H24: at (-1.789, 2.438, 1.580); force (-0.2, 0.1, -0.1)
H25: at (0.308, 1.471, 4.645); force (0.3, 0.2, 0.1)
H26: at (-1.014, -0.594, 5.882); force (-0.1, 0.1, -0.2)
H27: at (-2.923, -1.341, 4.078); force (0.4, 0.3, 0.0)
H28: at (3.026, -1.148, -1.796); force (-0.4, 0.2, -0.1)
H29: at (2.387, -1.863, -4.085); force (4.3, -0.8, 2.3)

C[S@](=O)[C@@H]1C=COC1

Energy above the relaxed shape: 175.9 kcal/mol

C1: at (0.603, -2.229, 0.169); force (-91.6, 19.9, -73.9)
S2: at (-0.009, -0.800, 1.194); force (-45.5, -76.8, 3.8)
O3: at (-1.261, -1.383, 1.899); force (52.7, 34.0, -31.2)
C4: at (-0.548, 0.166, -0.269); force (167.2, 175.2, 180.9)
C5: at (0.608, 0.793, -0.907); force (-41.2, -432.8, -202.2)
C6: at (1.021, 1.814, -0.625); force (30.9, 356.0, 163.0)
O7: at (-0.031, 2.516, 0.425); force (112.4, 13.1, -45.2)
C8: at (-0.924, 1.606, 0.411); force (-240.1, -89.1, 58.9)
H9: at (-0.447, -2.856, -0.520); force (54.3, 67.0, 26.0)
H10: at (1.412, -2.006, -0.501); force (3.7, 6.4, -6.4)
H11: at (0.651, -3.174, 0.509); force (30.6, -61.5, 70.0)
H12: at (-1.157, -0.280, -0.776); force (-161.5, -110.9, -127.7)
H13: at (1.319, 0.186, -1.801); force (-51.3, 36.0, 60.1)
H14: at (1.531, 2.624, -0.852); force (73.8, 61.5, -30.3)
H15: at (-2.041, 1.898, -0.172); force (67.9, -7.9, 26.0)
H16: at (-1.432, 1.388, 1.597); force (37.6, 9.9, -71.8)

O[C@H]1CCC=C1C1CCC1

Energy above the relaxed shape: 13.4 kcal/mol

O1: at (0.314, 0.053, 2.636); force (0.4, -1.0, -0.2)
C2: at (0.155, -0.821, 1.517); force (-7.3, 0.6, -3.4)
C3: at (-0.966, -1.854, 1.695); force (-17.8, -13.7, -15.0)
C4: at (-2.254, -1.363, 0.898); force (113.6, 160.1, 108.0)
C5: at (-1.565, -0.269, 0.024); force (-17.9, -22.2, -4.3)
C6: at (-0.273, -0.044, 0.293); force (-6.2, -4.8, 4.6)
C7: at (0.666, 0.878, -0.391); force (-0.9, 2.6, 0.4)
C8: at (1.851, 0.267, -1.189); force (0.0, -0.2, 0.3)
C9: at (1.687, 1.419, -2.204); force (-0.4, -0.3, -0.3)
C10: at (0.247, 1.614, -1.681); force (0.4, -0.1, 0.0)
H11: at (-0.471, 0.605, 2.680); force (-0.4, 0.3, -0.1)
H12: at (1.132, -1.291, 1.403); force (-0.8, -0.5, 0.4)
H13: at (-0.668, -2.784, 1.210); force (4.5, -1.6, 3.1)
H14: at (-1.140, -2.063, 2.748); force (-1.6, 0.4, -0.5)
H15: at (-2.750, -2.038, 0.431); force (-71.9, -100.4, -69.6)
H16: at (-2.890, -0.783, 1.641); force (4.9, -21.5, -22.3)
H17: at (-2.122, 0.230, -0.757); force (1.4, 2.0, -1.7)
H18: at (1.068, 1.591, 0.333); force (0.2, 0.3, -0.1)
H19: at (2.807, 0.160, -0.680); force (-0.3, -0.2, -0.1)
H20: at (1.562, -0.689, -1.626); force (0.0, 0.1, 0.0)
H21: at (2.321, 2.265, -1.944); force (0.0, 0.1, 0.1)
H22: at (1.817, 1.188, -3.259); force (0.0, 0.1, 0.4)
H23: at (-0.457, 1.011, -2.254); force (-0.1, 0.1, 0.0)
H24: at (-0.138, 2.627, -1.589); force (0.0, -0.1, 0.0)

O=[N+]([O-])c1ccc([C@H]2O[C@@H]2c2ccncc2)cc1

Energy above the relaxed shape: 258.2 kcal/mol

O1: at (0.676, -4.593, -4.087); force (17.0, 46.7, 73.3)
N2: at (1.227, -4.208, -2.993); force (57.9, -84.5, -32.1)
O3: at (2.262, -4.817, -2.549); force (-49.3, 28.6, -28.0)
C4: at (0.771, -3.152, -2.090); force (322.4, -111.5, 96.9)
C5: at (-0.314, -2.701, -2.242); force (-330.6, 206.2, -94.4)
C6: at (-0.826, -1.545, -1.515); force (43.0, -47.0, 94.5)
C7: at (-0.025, -1.305, -0.269); force (-64.7, 57.2, -34.7)
C8: at (-0.533, -0.199, 0.625); force (110.0, -30.4, 19.8)
O9: at (0.061, -0.335, 1.951); force (-5.1, 64.0, -30.3)
C10: at (0.401, 0.916, 1.143); force (-157.2, -34.3, 12.5)
C11: at (-0.432, 2.277, 1.399); force (384.3, -128.0, -221.0)
C12: at (0.349, 3.392, 0.854); force (175.1, -263.8, -110.1)
C13: at (-0.245, 4.393, 1.036); force (-119.4, 429.8, -10.0)
N14: at (-1.317, 4.614, 1.868); force (132.1, 283.0, -170.8)
C15: at (-1.674, 3.700, 2.433); force (-198.3, -200.3, 188.3)
C16: at (-1.293, 2.421, 2.177); force (-273.3, -74.5, 225.0)
C17: at (1.146, -1.913, 0.134); force (32.7, -78.4, -142.7)
C18: at (1.698, -2.845, -0.922); force (-204.8, 148.8, -16.8)
H19: at (-0.817, -2.772, -3.232); force (1.6, -23.2, 19.2)
H20: at (-1.913, -1.226, -1.489); force (39.0, -4.3, -13.4)
H21: at (-1.524, -0.051, 0.512); force (-74.9, 20.3, 8.1)
H22: at (1.261, 0.947, 0.595); force (61.7, 3.8, -13.6)
H23: at (1.315, 3.389, 0.031); force (-67.1, -14.3, 62.8)
H24: at (0.006, 5.599, 0.503); force (-3.7, -91.0, 31.6)
H25: at (-2.557, 3.886, 3.024); force (-6.1, -11.3, 22.4)
H26: at (-1.931, 1.541, 2.589); force (34.6, 36.0, -9.2)
H27: at (1.724, -1.696, 0.976); force (7.9, 6.5, 28.9)
H28: at (2.226, -3.575, -0.696); force (135.3, -134.1, 43.7)